Tautomeric equilibria, computed (gas phase, 298.15 K, machine-learned potential, ±4 kJ/mol):

tautomer A: tautomer B, ΔH (A to B) (kJ/mol), ΔG (A to B) (kJ/mol)
O=NCC1(Nc2ncc(Cl)cc2OC(F)(F)F)CCCCCS1: ON=CC1(Nc2ncc(Cl)cc2OC(F)(F)F)CCCCCS1, -69, -68
O=NCC1(N=c2[nH]cc(Cl)cc2OC(F)(F)F)CCCCCS1: ON=CC1(Nc2ncc(Cl)cc2OC(F)(F)F)CCCCCS1, -122, -122
ON=CC1(N=c2[nH]cc(Cl)cc2OC(F)(F)F)CCCCCS1: ON=CC1(Nc2ncc(Cl)cc2OC(F)(F)F)CCCCCS1, -50, -51
C#CC1CCC(CN)CC1OC(=C)O: C#CC1CCC(CN)CC1OC(C)=O, -112, -116
CC=C(O)NC1CC2CSCCC2(N(C)c2cccc(NO)n2)C1: CCC(=O)NC1CC2CSCCC2(N(C)c2cccc(NO)n2)C1, -111, -114
CC=C(O)NC1CC2CSCCC2(N(C)c2cccc(=NO)[nH]2)C1: CCC(=O)NC1CC2CSCCC2(N(C)c2cccc(NO)n2)C1, -134, -132
CCC(=O)NC1CC2CSCCC2(N(C)c2cccc(=NO)[nH]2)C1: CCC(=O)NC1CC2CSCCC2(N(C)c2cccc(NO)n2)C1, -47, -47
CCC(O)=NC1CC2CSCCC2(N(C)c2cccc(=NO)[nH]2)C1: CCC(=O)NC1CC2CSCCC2(N(C)c2cccc(NO)n2)C1, -75, -81
Fc1cnc(-c2ccccc2)[nH]1: Fc1c[nH]c(-c2ccccc2)n1, -20, -20